**Calculated enthalpies of isomers (gas phase, 298.15 K)**

C8H8F2O (±0.9 kJ/mol)

| isomer | ΔH relative to the lowest isomer listed (kJ/mol) |
| --- | --- |
| C#C/C=C/O[C@H](C=C)C(F)F | 0 |
| C#C/C=C\O[C@H](C=C)C(F)F | 0 |

C11H11F3O2 (±1.1 kJ/mol)

| isomer | ΔH relative to the lowest isomer listed (kJ/mol) |
| --- | --- |
| COc1ccc(/C=C/COC(F)(F)F)cc1 | 0 |
| COc1ccc(/C=C\COC(F)(F)F)cc1 | 7 |

C9H9NOS (±2 kJ/mol)

| isomer | ΔH relative to the lowest isomer listed (kJ/mol) |
| --- | --- |
| CSc1cc2cccc(O)c2[nH]1 | 0 |
| CSc1c[nH]c2cc(O)ccc12 | 2 |
| OCc1c[nH]c2cc(S)ccc12 | 13 |
| OCc1ccc2c(S)c[nH]c2c1 | 13 |
| CSc1ccc2cc(N)oc2c1 | 26 |
| CSc1ccc2c(O)c[nH]c2c1 | 27 |
| CSc1cc2ccc(N)cc2o1 | 32 |
| NCc1cc2ccc(S)cc2o1 | 39 |
| COc1ccc2c(S)c[nH]c2c1 | 44 |
| NCc1ccc2cc(S)oc2c1 | 49 |
| COc1c[nH]c2cc(S)ccc12 | 59 |
| C[S@](=O)c1ccc(CC#N)cc1 | 106 |

C13H12S (±1 kJ/mol)

| isomer | ΔH relative to the lowest isomer listed (kJ/mol) |
| --- | --- |
| C#C[C@H](C=C)S/C=C/c1ccccc1 | 0 |
| C#C[C@H](C=C)S/C=C\c1ccccc1 | 3 |